Geometry, computed (gas phase, Å, at the energy minimum):

**CC(=O)O/C=C\N(C)Cc1ccc(C#N)cc1, C13H14N2O2**

Rotational constants (GHz): 0.666, 0.354, 0.275

31
C13H14N2O2
C -0.935 2.389 -0.559
H -2.465 2.552 0.917
H -1.071 -1.728 2.210
H -1.950 -0.966 -0.373
O -1.477 1.238 -1.042
H 1.237 0.024 -0.941
N 3.298 1.242 4.166
C -1.077 0.877 -2.326
C 2.588 0.777 3.378
H 2.765 1.009 0.727
O -0.194 3.086 -1.195
H 0.036 -3.483 -1.885
H -0.420 -0.527 -3.668
H -1.104 1.658 -3.067
C -0.229 -1.131 1.883
H -1.208 -2.546 -0.187
H -0.957 1.841 1.485
C 0.360 -2.505 -2.239
C -0.018 -0.927 0.518
C -0.691 -0.367 -2.633
C 0.619 -0.575 2.827
C -1.382 2.620 0.851
C 1.705 0.198 2.408
C 1.929 0.404 1.046
C 1.070 -0.159 0.111
H 0.435 -2.541 -3.323
H 0.451 -0.733 3.883
N -0.622 -1.509 -1.858
H 1.356 -2.305 -1.830
C -1.011 -1.508 -0.469
H -1.039 3.593 1.184

**CC(=O)O/C=C/N(C)Cc1ccc([N+](=O)[O-])cc1, C12H14N2O4**

Rotational constants (GHz): 1.876, 0.111, 0.110

32
C12H14N2O4
H -5.231 -3.587 -3.627
H -0.157 1.254 1.917
C 3.549 2.170 1.276
C 0.588 0.747 -0.634
H -1.898 0.431 -1.331
H 1.224 2.253 3.747
H -0.027 1.553 -1.039
O 3.232 3.149 4.669
C -1.426 -0.483 -0.996
C -4.949 -2.648 -3.165
H -5.724 -2.340 -2.465
C 1.435 1.296 0.486
H 1.212 -1.269 0.855
C 0.382 -1.522 0.199
H 3.214 1.433 -0.705
H 1.240 0.402 -1.450
C 2.962 2.387 2.511
C -1.967 -1.657 -1.330
C -3.662 -2.832 -2.422
O 4.940 3.231 3.340
C 1.636 2.069 2.768
H 4.586 2.425 1.124
N -0.307 -0.307 -0.186
H -4.846 -1.867 -3.914
C 0.876 1.522 1.745
H 0.769 -2.068 -0.671
C 2.772 1.618 0.265
N 3.773 2.966 3.589
O -3.155 -1.632 -2.050
H -0.301 -2.173 0.742
O -3.142 -3.885 -2.168
H -1.599 -2.637 -1.079

**CC(=O)O/C=C/N(C)Cc1cccs1, C10H13NO2S**

Rotational constants (GHz): 1.143, 0.294, 0.263

27
C10H13NO2S
C -0.628 -2.800 -2.448
H 0.883 4.185 -1.374
H -1.627 0.971 2.060
N -0.154 -0.417 1.641
O -1.178 -2.089 -1.438
H 2.164 4.624 0.875
H -2.497 -3.717 -2.903
O 0.546 -3.044 -2.535
C 1.271 -0.668 1.665
C -1.684 -3.219 -3.425
C 1.427 3.850 0.730
H -1.245 -3.880 -4.163
H -1.890 -0.639 0.494
H 1.420 2.913 2.740
C 1.026 2.927 1.734
C -0.835 -0.878 0.521
H 1.679 -0.296 2.602
C -0.308 -1.616 -0.460
H 1.446 -1.742 1.608
H 1.799 -0.182 0.836
H -0.229 1.030 3.127
H -2.093 -2.338 -3.914
S -0.324 2.333 -0.345
H 0.721 -1.910 -0.571
C 0.074 2.043 1.304
C -0.538 0.917 2.087
C 0.773 3.644 -0.450

**CC(=O)O/C=C\N(C)Cc1cccs1, C10H13NO2S**

Rotational constants (GHz): 0.857, 0.486, 0.357

27
C10H13NO2S
S -0.332 -1.440 -0.750
C 0.446 -2.641 -1.688
C -1.156 0.687 1.841
H -4.583 0.815 -0.985
O -3.723 0.190 1.352
H 2.649 0.549 2.643
C -3.510 0.955 -0.922
H -1.844 0.478 2.642
N 1.227 0.968 1.181
H 2.904 -0.397 -1.903
H -3.242 1.974 -1.193
H -0.040 -3.585 -1.869
C 1.026 1.003 -0.263
H 1.870 1.547 -0.690
H 0.125 1.569 -0.472
H 3.301 0.895 1.040
H 2.327 -2.835 -2.726
H 0.475 0.469 3.044
H 2.562 -0.682 1.365
C 0.989 -0.347 -0.923
C 1.982 -0.914 -1.676
C 1.673 -2.229 -2.120
C 2.499 0.390 1.578
C 0.169 0.684 2.029
C -3.052 0.652 0.471
H -3.006 0.282 -1.614
O -1.736 0.963 0.609

**CC(=O)OCN(C)/C=C/CCl, C7H12ClNO2**

Rotational constants (GHz): 1.168, 0.522, 0.413

23
C7H12ClNO2
H 1.796 1.505 -1.953
H 0.041 1.258 -1.895
C 1.845 -0.297 -0.164
H 0.342 -3.547 -1.832
H -1.206 2.383 -0.072
C -1.009 1.747 0.779
C 0.908 1.623 -1.338
H -1.127 -2.620 -1.548
H -0.726 -3.964 -0.461
C 0.425 -2.207 -0.172
O 1.161 -1.341 -0.905
C -1.997 1.757 1.882
H -2.216 2.757 2.244
Cl -3.596 1.106 1.340
C 0.077 0.963 0.840
H 2.055 -0.664 0.835
C -0.316 -3.159 -1.059
H 0.223 0.302 1.685
H 2.758 -0.131 -0.725
H 0.767 2.683 -1.131
N 1.099 0.907 -0.095
H -1.681 1.132 2.712
O 0.376 -2.193 1.031

**CC(=O)OCN(C)/C=C\CCl, C7H12ClNO2**

Rotational constants (GHz): 1.327, 0.540, 0.462

23
C7H12ClNO2
H -2.290 -3.066 1.750
C 1.490 0.900 -0.146
O 0.415 -1.850 0.378
C -0.885 -2.206 0.412
H 0.511 4.115 0.317
H -0.590 -3.506 2.073
C -1.266 -2.710 1.770
H 2.150 2.504 0.942
H 1.951 -1.506 -0.859
Cl -1.040 2.818 1.496
H 0.388 -1.779 -1.691
H -1.017 -0.172 -2.089
N 0.694 0.122 -0.960
H -1.168 -1.899 2.490
C 0.889 -1.279 -0.869
H 2.394 0.381 0.150
H -1.261 0.919 -0.729
C 0.192 3.087 0.188
O -1.626 -2.117 -0.534
C -0.557 0.619 -1.507
C 1.340 2.155 0.318
H -0.359 3.003 -0.738
H -0.355 1.466 -2.161